Bond lengths and angles, calculated (isolated molecules, atoms numbered as in the SMILES, hydrogens last)

**CC(=O)[C@H]1[C@H](C(F)(F)F)[C@H](Br)C[C@](C#N)([Si](C)(C)C)[C@@H]1NN**

bond	length (Å)
C1-C2	1.507
C2=O3	1.211
C2-C4	1.529
C4-C5	1.540
C5-C6	1.531
C6-F7	1.344
C6-F8	1.339
C6-F9	1.335
C5-C10	1.528
C10-Br11	1.950
C10-C12	1.519
C12-C13	1.544
C13-C14	1.463
C14#N15	1.159
C13-Si16	1.938
Si16-C17	1.865
Si16-C18	1.860
Si16-C19	1.871
C13-C20	1.548
C20-N21	1.458
N21-N22	1.427
C20-C4	1.539
C1-H23	1.089
C1-H24	1.090
C1-H25	1.086
C4-H26	1.094
C5-H27	1.090
C10-H28	1.088
C12-H29	1.090
C12-H30	1.087
C17-H31	1.091
C17-H32	1.092
C17-H33	1.091
C18-H34	1.091
C18-H35	1.091
C18-H36	1.089
C19-H37	1.092
C19-H38	1.090
C19-H39	1.090
C20-H40	1.097
N21-H41	1.011
N22-H42	1.010
N22-H43	1.013

angle	value (degrees)
C1-C2-O3	121.3
C1-C2-C4	117.1
O3-C2-C4	121.5
C2-C4-C5	110.2
C2-C4-C20	113.9
C5-C4-C20	114.8
C4-C5-C6	114.5
C4-C5-C10	109.1
C6-C5-C10	115.5
C5-C6-F7	111.7
C5-C6-F8	110.2
C5-C6-F9	114.9
F7-C6-F8	106.0
F7-C6-F9	107.0

**CC(=O)[C@H]1[C@@H](C(F)(F)F)[C@H](Br)C[C@](C#N)([Si](C)(C)C)[C@H]1NN**

bond	length (Å)
C1-C2	1.503
C2=O3	1.217
C2-C4	1.534
C4-C5	1.545
C5-C6	1.532
C6-F7	1.334
C6-F8	1.342
C6-F9	1.337
C5-C10	1.526
C10-Br11	1.955
C10-C12	1.522
C12-C13	1.541
C13-C14	1.459
C14#N15	1.160
C13-Si16	1.940
Si16-C17	1.863
Si16-C18	1.859
Si16-C19	1.868
C13-C20	1.538
C20-N21	1.446
N21-N22	1.430
C20-C4	1.560
C1-H23	1.085
C1-H24	1.084
C1-H25	1.090
C4-H26	1.091
C5-H27	1.094
C10-H28	1.085
C12-H29	1.088
C12-H30	1.093
C17-H31	1.091
C17-H32	1.090
C17-H33	1.092
C18-H34	1.088
C18-H35	1.092
C18-H36	1.091
C19-H37	1.091
C19-H38	1.092
C19-H39	1.090
C20-H40	1.094
N21-H41	1.016
N22-H42	1.016
N22-H43	1.010

angle	value (degrees)
C1-C2-O3	119.4
C1-C2-C4	124.4
O3-C2-C4	116.1
C2-C4-C5	121.1
C2-C4-C20	112.1
C5-C4-C20	108.1
C4-C5-C6	113.1
C4-C5-C10	112.6
C6-C5-C10	113.8
C5-C6-F7	111.5
C5-C6-F8	111.3
C5-C6-F9	113.1
F7-C6-F8	106.6
F7-C6-F9	107.3